Bonds broken and formed (calculated, isolated molecules, 298.15 K, bond dissociation enthalpies in kJ/mol, machine-learned potential, ±2 kJ/mol)

CC(=O)c1nccc(C(=O)O)n1 + [H][H] → CC=O + O=C(O)c1ccncn1
Broken: C-C in CC(=O)c1nccc(C(=O)O)n1 387.1, H-H in [H][H] 435.4
Formed: C-H in CC=O 372.9, C-H in O=C(O)c1ccncn1 460.4
ΔH = 822.5 - 833.3 = -10.8 kJ/mol